**Dissociation curves (calculated, gas phase, molecules kept rigid in the shapes that they have in contact, zero with the same shapes far apart, machine-learned potential, ±0.1 kcal/mol)**

CC(C)Cl and C (methane), Cl···C:

distance (Å)	interaction energy (kcal/mol)
3.62	-0.6
3.82	-1.2
4.02	-1.3
4.22	-1.2
4.42	-1.1
4.72	-0.8
5.02	-0.6
5.52	-0.3
6.02	-0.2
7.02	-0.1
8.02	0.0
10.02	0.0

CCO (ethanol) and C1CCCC1 (cyclopentane), C···C:

distance (Å)	interaction energy (kcal/mol)
3.31	-1.1
3.51	-2.3
3.71	-2.6
3.91	-2.4
4.11	-2.1
4.41	-1.5
4.71	-1.1
5.21	-0.6
5.71	-0.3
6.71	-0.1
7.71	-0.1
9.71	0.0

C#CC1CC1 and C#C (acetylene), C···C:

distance (Å)	interaction energy (kcal/mol)
3.16	-1.7
3.36	-2.5
3.56	-2.7
3.76	-2.6
3.96	-2.3
4.26	-1.9
4.56	-1.4
5.06	-0.9
5.56	-0.5
6.56	-0.2
7.56	-0.1
9.56	0.0

C=CC(=O)C[SiH3] and NC=O (formamide), O···H:

distance (Å)	interaction energy (kcal/mol)
1.54	-2.9
1.74	-7.5
1.94	-8.4
2.14	-7.9
2.34	-6.9
2.64	-5.3
2.94	-4.0
3.44	-2.5
3.94	-1.7
4.94	-0.8
5.94	-0.5
7.94	-0.2

[SiH3][C@@H]1CCO1 and ClC(Cl)Cl (chloroform), O···Cl:

distance (Å)	interaction energy (kcal/mol)
3.13	-3.8
3.33	-5.9
3.53	-6.4
3.73	-6.1
3.93	-5.4
4.23	-4.2
4.53	-3.1
5.03	-1.9
5.53	-1.1
6.53	-0.4
7.53	-0.2
9.53	0.0

CP(C)CC=N and O=c1cccc[nH]1 (2-pyridone), N···H:

distance (Å)	interaction energy (kcal/mol)
1.55	-7.1
1.75	-12.7
1.95	-14.0
2.15	-13.3
2.35	-11.8
2.65	-9.3
2.95	-7.1
3.45	-4.5
3.95	-2.9
4.95	-1.3
5.95	-0.7
7.95	-0.3